## Calculated isomers (isolated molecules, 298.15 K, ±0.2 kcal/mol)

### C14H23N3O4S2

isomer: enthalpy above the lowest of these (kcal/mol)
- CN[C@H]1CC[C@](C)(Nc2ccon2)[C@]1(SCC(C)=O)S(C)(=O)=O: 1.8
- CN[C@H]1CC[C@@](C)(Nc2ccon2)[C@@]1(SCC(C)=O)S(C)(=O)=O: 0.0
- CN[C@H]1CC[C@@](C)(Nc2ccon2)[C@]1(SCC(C)=O)S(C)(=O)=O: 1.1
- CN[C@H]1CC[C@](C)(Nc2ccon2)[C@@]1(SCC(C)=O)S(C)(=O)=O: 1.7

### C11H13FO

- C=C[C@H](F)C[C@@H](C=C)c1ccco1: 0.3
- C=C[C@H](F)C[C@H](C=C)c1ccco1: 0.0

### C5H10FN

- CN(C)/C=C/CF: 0.0
- CN(C)/C=C\CF: 5.3